## Enthalpies of isomers (computed, gas phase, 298.15 K, ±0.014 eV)

### C18H24N2O3S

isomer: ΔH relative to the lowest isomer listed (eV)
- CO[C@H]1COc2ccccc2[C@@H](NC(=O)[C@H]2C[C@H]3NCSC[C@@H]32)C1: 0.265
- CO[C@H]1COc2ccccc2[C@H](NC(=O)[C@@H]2C[C@H]3NCSC[C@H]32)C1: 0.000
- CO[C@H]1COc2ccccc2[C@H](NC(=O)[C@H]2C[C@H]3NCSC[C@H]32)C1: 0.003
- CO[C@H]1COc2ccccc2[C@H](NC(=O)[C@@H]2C[C@@H]3NCSC[C@@H]23)C1: 0.162

### C11H13N5O4S

- NS(=O)(=O)C#C[C@]1(/C=N\O)CCC[C@H]1/C=C/c1nnon1: 0.159
- NS(=O)(=O)C#C[C@]1(/C=N/O)CCC[C@@H]1/C=C/c1nnon1: 0.000
- NS(=O)(=O)C#C[C@]1(/C=N\O)CCC[C@@H]1/C=C/c1nnon1: 0.082
- NS(=O)(=O)C#C[C@]1(/C=N\O)CCC[C@H]1/C=C\c1nnon1: 0.146